Calculated positions (Å) and forces (eV/Å, ±0.009), one bond to hydrogen stretched or pressed. Atoms in the order of the SMILES, hydrogens last

molecule                bond    relaxed length (Å)  length (Å)  force on H, away from its neighbour (eV/Å)  energy above the relaxed shape (eV)
Cc1ccc(COCOC[SiH3])cc1  C1–H16  1.088               1.307       -3.973                                      0.530

Cc1ccc(COCOC[SiH3])cc1

atom  x (Å)   y (Å)   z (Å)   Fx (eV/Å)  Fy (eV/Å)  Fz (eV/Å)
C1    2.239   3.002   0.860   1.929      0.961      -2.581
C2    1.810   1.572   0.695   0.141      0.080      -0.212
C3    1.732   0.987   -0.567  -0.051     -0.065     -0.028
C4    1.303   -0.328  -0.721  0.016      0.049      0.014
C5    0.953   -1.093  0.385   -0.008     0.002      0.029
C6    0.452   -2.503  0.242   -0.002     -0.027     0.009
O7    -0.934  -2.623  0.564   0.012      -0.006     0.006
C8    -1.781  -2.552  -0.542  -0.017     0.031      -0.005
O9    -1.756  -1.322  -1.208  0.001      -0.026     0.007
C10   -2.220  -0.239  -0.402  0.008      0.014      0.011
Si11  -2.333  1.286   -1.494  -0.006     -0.013     0.015
C12   1.042   -0.516  1.653   -0.002     -0.006     -0.041
C13   1.462   0.799   1.803   0.012      0.026      0.061
H14   2.798   3.139   1.784   0.131      0.053      -0.128
H15   1.373   3.665   0.897   0.107      0.059      -0.169
H16   2.990   3.388   -0.137  -2.285     -1.147     3.041
H17   2.000   1.568   -1.440  0.015      0.004      0.014
H18   1.225   -0.756  -1.712  -0.003     -0.008     -0.011
H19   0.972   -3.157  0.941   -0.002     0.006      -0.008
H20   0.629   -2.868  -0.773  0.003      0.009      0.000
H21   -1.497  -3.288  -1.297  0.008      -0.013     -0.013
H22   -2.780  -2.759  -0.152  0.002      0.001      0.003
H23   -3.204  -0.480  0.021   0.005      0.005      -0.007
H24   -1.540  -0.066  0.438   -0.013     0.001      -0.010
H25   -1.028  1.577   -2.114  0.001      -0.002     -0.002
H26   -2.745  2.429   -0.654  0.002      0.009      0.000
H27   -3.341  1.076   -2.551  0.001      0.001      -0.004
H28   0.775   -1.101  2.523   -0.003     0.005      0.005
H29   1.527   1.230   2.794   0.000      -0.003     0.002